**Conformers of CC(C)(C)[C@H](O)/C=C\C(=O)C#N, calculated (isolated molecules, atoms numbered as in the SMILES, hydrogens last, machine-learned potential, ±0.004 eV)**

conformer	shape	relative energy (eV)
1	C1-C2-C5-O6 180°; C2-C5-O6-H23 161°; C2-C5-C7-C8 -164°; C7-C8-C9-O10 -17°; hydrogen bond O6-H···O10 2.07 Å	0.000
2	C1-C2-C5-O6 62°; C2-C5-O6-H23 70°; C2-C5-C7-C8 -101°; C7-C8-C9-O10 11°	0.041
3	C1-C2-C5-O6 -58°; C2-C5-O6-H23 71°; C2-C5-C7-C8 -99°; C7-C8-C9-O10 6°	0.041
4	C1-C2-C5-O6 -60°; C2-C5-O6-H23 167°; C2-C5-C7-C8 -107°; C7-C8-C9-O10 175°	0.066
5	C1-C2-C5-O6 -176°; C2-C5-O6-H23 -54°; C2-C5-C7-C8 -106°; C7-C8-C9-O10 13°	0.084